Effects of one substituent, calculated (gas phase, 298.15 K, ±0.6 kcal/mol):

**Bond dissociation enthalpy**

substituent,molecule,product,bond dissociation enthalpy (kcal/mol)
methoxycarbonyl,COC(=O)c1cccnc1N=[N+]=[N-],COC(=O)c1cc[c]nc1N=[N+]=[N-] + [H],108.3
H,[N-]=[N+]=Nc1ccccn1 (2-azidopyridine),[N-]=[N+]=Nc1ccc[c]n1 + [H],108.4
cyclopropyl,[N-]=[N+]=Nc1ncccc1C1CC1,[N-]=[N+]=Nc1n[c]ccc1C1CC1 + [H],108.7
methyl,Cc1cccnc1N=[N+]=[N-],Cc1cc[c]nc1N=[N+]=[N-] + [H],108.7
carbamoyl,[N-]=[N+]=Nc1ncccc1C(N)=O,[N-]=[N+]=Nc1n[c]ccc1C(N)=O + [H],108.8

substituent,molecule,product,bond dissociation enthalpy (kcal/mol)
2-hydroxyethyl,C=CCc1ccc(CCO)cc1,C=CCc1[c]cc(CCO)cc1 + [H],112.6
propargyl,C#CCc1ccc(CC=C)cc1,C#CCc1c[c]c(CC=C)cc1 + [H],112.7
4-chlorophenyl,C=CCc1ccc(-c2ccc(Cl)cc2)cc1,C=CCc1[c]cc(-c2ccc(Cl)cc2)cc1 + [H],112.7
fluoro,C=CCc1ccc(F)cc1,C=CCc1[c]cc(F)cc1 + [H],113.0
nitro,C=CCc1ccc([N+](=O)[O-])cc1,C=CCc1[c]cc([N+](=O)[O-])cc1 + [H],113.5

**Oxime formation with NO**

substituent,molecule,product,reaction enthalpy (kcal/mol)
chloro,CC(C)(C)CC(Cl)C=O,CC(C)(C)CC(Cl)C=NO + O,-14.0
phenoxy,CC(C)(C)CC(C=O)Oc1ccccc1,CC(C)(C)CC(C=NO)Oc1ccccc1 + O,-13.9
bromo,CC(C)(C)CC(Br)C=O,CC(C)(C)CC(Br)C=NO + O,-13.7
H,CC(C)(C)CCC=O,CC(C)(C)CCC=NO + O,-12.5
aminomethyl,CC(C)(C)CC(C=O)CN,CC(C)(C)CC(C=NO)CN + O,-12.0